Bond lengths and angles (calculated, isolated molecules, atoms numbered as in the SMILES, hydrogens last):

**FC(F)(F)[C@@H]1CCC[C@H](Cc2ccccc2)C1**

| bond | length (Å) |
| --- | --- |
| F1-C2 | 1.341 |
| C2-F3 | 1.340 |
| C2-F4 | 1.341 |
| C2-C5 | 1.508 |
| C5-C6 | 1.527 |
| C6-C7 | 1.524 |
| C7-C8 | 1.524 |
| C8-C9 | 1.526 |
| C9-C10 | 1.532 |
| C10-C11 | 1.504 |
| C11:C12 | 1.394 |
| C12:C13 | 1.392 |
| C13:C14 | 1.390 |
| C14:C15 | 1.392 |
| C15:C16 | 1.389 |
| C9-C17 | 1.526 |
| C17-C5 | 1.527 |
| C16:C11 | 1.396 |

| angle | value (degrees) |
| --- | --- |
| F1-C2-F3 | 106.9 |
| F1-C2-F4 | 106.8 |
| F1-C2-C5 | 112.3 |
| F3-C2-F4 | 106.8 |
| F3-C2-C5 | 111.9 |
| F4-C2-C5 | 111.8 |
| C2-C5-C6 | 111.2 |
| C2-C5-C17 | 111.0 |
| C6-C5-C17 | 111.2 |
| C5-C6-C7 | 110.2 |
| C6-C7-C8 | 111.2 |
| C7-C8-C9 | 111.5 |
| C8-C9-C10 | 111.0 |
| C8-C9-C17 | 110.4 |

**C#Cc1ccc(C=O)cn1**

| bond | length (Å) |
| --- | --- |
| C1#C2 | 1.206 |
| C2-C3 | 1.434 |
| C3:C4 | 1.403 |
| C4:C5 | 1.380 |
| C5:C6 | 1.394 |
| C6-C7 | 1.476 |
| C7=O8 | 1.209 |
| C6:C9 | 1.391 |
| C9:N10 | 1.332 |
| N10:C3 | 1.340 |

| angle | value (degrees) |
| --- | --- |
| C1-C2-C3 | 178.2 |
| C2-C3-C4 | 119.5 |
| C2-C3-N10 | 117.0 |
| C4-C3-N10 | 123.5 |
| C3-C4-C5 | 118.8 |
| C4-C5-C6 | 118.3 |
| C5-C6-C7 | 121.5 |
| C5-C6-C9 | 118.6 |
| C7-C6-C9 | 120.0 |
| C6-C7-O8 | 123.8 |
| C6-C9-N10 | 124.1 |
| C9-N10-C3 | 116.7 |